Geometry, computed (isolated molecules, Å, at the energy minimum):

19
C10H7NS
C -0.20 1.79 0.05
C -0.13 -0.98 0.38
H -1.57 -0.69 1.97
N 1.38 -1.30 -1.25
C 0.14 -2.38 0.27
C -0.27 3.21 -0.09
C -0.99 1.16 1.04
H 1.52 -3.43 -1.10
C 0.63 1.05 -0.77
H -1.62 1.77 1.67
C -0.96 -0.21 1.21
H 2.03 -1.13 -1.99
H 1.24 1.54 -1.52
H -0.39 5.47 -0.32
C -0.33 4.41 -0.21
C 0.66 -0.33 -0.59
H -1.70 -3.76 0.72
S -0.49 -3.67 1.28
C 1.06 -2.53 -0.73
SMILES: C#Cc1ccc2c(S)c[nH]c2c1

21
C8H10F2S
C 0.32 -0.92 -2.65
H 0.43 0.15 -2.77
C 0.84 -1.55 -1.60
F 2.83 -2.73 0.09
H -0.21 -1.46 -3.42
H -3.90 3.19 1.85
C -2.45 1.78 1.23
C 1.55 -0.83 -0.50
S 0.61 -0.91 1.07
C 2.92 -1.41 -0.21
H 0.72 -2.62 -1.48
H 1.69 0.22 -0.75
H -0.86 1.07 2.54
F 3.69 -1.31 -1.33
H 3.43 -0.90 0.61
H -2.85 1.70 0.23
C -0.71 0.16 0.65
H -1.10 0.06 -0.36
C -1.28 0.99 1.54
C -3.03 2.60 2.12
H -2.65 2.70 3.12
SMILES: C=C/C=C/S[C@H](C=C)C(F)F

10
C4H4ClN
C -0.64 0.73 -0.33
C -0.41 -0.69 -0.71
H -0.29 -0.94 -1.75
C 0.70 0.09 -0.04
H 1.53 0.41 -0.65
C 1.05 -0.23 1.32
Cl -1.72 1.10 0.98
N 1.34 -0.50 2.40
H -0.66 1.48 -1.11
H -0.90 -1.44 -0.10
SMILES: N#C[C@H]1C[C@H]1Cl

10
C4H4ClN
H -0.30 1.58 -1.08
C -0.55 -1.67 -0.03
C 0.16 -0.48 -0.44
C -0.52 0.86 -0.31
Cl 2.12 1.28 0.47
H 0.85 -0.61 -1.26
H -1.53 0.88 0.07
H 0.32 0.26 1.65
N -1.13 -2.61 0.32
C 0.57 0.50 0.63
SMILES: N#C[C@H]1C[C@@H]1Cl